# Bond dissociation enthalpy by substituent, calculated (gas phase, 298.15 K, machine-learned potential, ±2 kJ/mol)

substituent: molecule; product; bond dissociation enthalpy (kJ/mol)
propynyl: CC#CCC(CO)c1ccc(F)cc1; CC#CCC(C[O])c1ccc(F)cc1 + [H]; 439.8
isopropenyl: C=C(C)CC(CO)c1ccc(F)cc1; C=C(C)CC(C[O])c1ccc(F)cc1 + [H]; 440.1
methoxy: COCC(CO)c1ccc(F)cc1; COCC(C[O])c1ccc(F)cc1 + [H]; 442.3
trifluoromethoxy: OCC(COC(F)(F)F)c1ccc(F)cc1; [O]CC(COC(F)(F)F)c1ccc(F)cc1 + [H]; 438.9
aminomethyl: NCCC(CO)c1ccc(F)cc1; NCCC(C[O])c1ccc(F)cc1 + [H]; 442.1
H: CC(CO)c1ccc(F)cc1; CC(C[O])c1ccc(F)cc1 + [H]; 442.2
isopropyl: CC(C)CC(CO)c1ccc(F)cc1; CC(C)CC(C[O])c1ccc(F)cc1 + [H]; 437.2
4-aminophenyl: Nc1ccc(CC(CO)c2ccc(F)cc2)cc1; Nc1ccc(CC(C[O])c2ccc(F)cc2)cc1 + [H]; 441.2

fluoro: Fc1cc2cccc(Cc3ccccc3)c2[nH]1; Fc1cc2c[c]cc(Cc3ccccc3)c2[nH]1 + [H]; 472.6
bromo: Brc1cc2cccc(Cc3ccccc3)c2[nH]1; Brc1cc2c[c]cc(Cc3ccccc3)c2[nH]1 + [H]; 472.8
ethynyl: C#Cc1cc2cccc(Cc3ccccc3)c2[nH]1; C#Cc1cc2c[c]cc(Cc3ccccc3)c2[nH]1 + [H]; 473.0
ethyl: CCc1cc2cccc(Cc3ccccc3)c2[nH]1; CCc1cc2c[c]cc(Cc3ccccc3)c2[nH]1 + [H]; 472.2
hydroxymethyl: OCc1cc2cccc(Cc3ccccc3)c2[nH]1; OCc1cc2c[c]cc(Cc3ccccc3)c2[nH]1 + [H]; 472.4
cyano: N#Cc1cc2cccc(Cc3ccccc3)c2[nH]1; N#Cc1cc2c[c]cc(Cc3ccccc3)c2[nH]1 + [H]; 473.8
chloro: Clc1cc2cccc(Cc3ccccc3)c2[nH]1; Clc1cc2c[c]cc(Cc3ccccc3)c2[nH]1 + [H]; 472.8
H: c1ccc(Cc2cccc3cc[nH]c23)cc1; [c]1cc(Cc2ccccc2)c2[nH]ccc2c1 + [H]; 472.5
hydroxy: Oc1cc2cccc(Cc3ccccc3)c2[nH]1; Oc1cc2c[c]cc(Cc3ccccc3)c2[nH]1 + [H]; 472.0
methylthio: CSc1cc2cccc(Cc3ccccc3)c2[nH]1; CSc1cc2c[c]cc(Cc3ccccc3)c2[nH]1 + [H]; 472.6
methoxy: COc1cc2cccc(Cc3ccccc3)c2[nH]1; COc1cc2c[c]cc(Cc3ccccc3)c2[nH]1 + [H]; 472.0
vinyl: C=Cc1cc2cccc(Cc3ccccc3)c2[nH]1; C=Cc1cc2c[c]cc(Cc3ccccc3)c2[nH]1 + [H]; 472.6
aminomethyl: NCc1cc2cccc(Cc3ccccc3)c2[nH]1; NCc1cc2c[c]cc(Cc3ccccc3)c2[nH]1 + [H]; 472.1
mercapto: Sc1cc2cccc(Cc3ccccc3)c2[nH]1; Sc1cc2c[c]cc(Cc3ccccc3)c2[nH]1 + [H]; 472.8
amino: Nc1cc2cccc(Cc3ccccc3)c2[nH]1; Nc1cc2c[c]cc(Cc3ccccc3)c2[nH]1 + [H]; 471.9
methyl: Cc1cc2cccc(Cc3ccccc3)c2[nH]1; Cc1cc2c[c]cc(Cc3ccccc3)c2[nH]1 + [H]; 472.3
formyl: O=Cc1cc2cccc(Cc3ccccc3)c2[nH]1; O=Cc1cc2c[c]cc(Cc3ccccc3)c2[nH]1 + [H]; 473.4

trifluoromethoxy: OCCC(=S)OC(F)(F)F; OC[CH]C(=S)OC(F)(F)F + [H]; 362.0
amino: NC(=S)CCO; NC(=S)[CH]CO + [H]; 380.4
hydroxy: OCCC(O)=S; OC[CH]C(O)=S + [H]; 377.1
acetoxy: CC(=O)OC(=S)CCO; CC(=O)OC(=S)[CH]CO + [H]; 358.3
bromo: OCCC(=S)Br; OC[CH]C(=S)Br + [H]; 348.1
methyl: CC(=S)CCO; CC(=S)[CH]CO + [H]; 350.7
H: OCCC=S; OC[CH]C=S + [H]; 337.4